Isomers, computed (isolated molecules, 298.15 K)

C10H12ClNO (±0.2 kcal/mol)

isomer,enthalpy above the lowest of these (kcal/mol)
C=C[C@H](N/C=C\CCl)c1ccco1,0.0
C=C[C@H](N/C=C/CCl)c1ccco1,0.5

C14H11NO3 (±0.3 kcal/mol)

isomer,enthalpy above the lowest of these (kcal/mol)
O=[N+]([O-])c1ccc([C@H]2O[C@@H]2c2ccccc2)cc1,0.0
O=[N+]([O-])c1ccc([C@H]2O[C@H]2c2ccccc2)cc1,1.4

C12H17F2NOS (±0.3 kcal/mol)

isomer,enthalpy above the lowest of these (kcal/mol)
O[C@H](c1ccc(C(F)F)[nH]1)[C@@H]1CCCCSC1,0.0
O[C@H](c1ccc(C(F)F)[nH]1)[C@H]1CCCCSC1,0.2

C8H10F2O2S (±0.2 kcal/mol)

isomer,enthalpy above the lowest of these (kcal/mol)
C=C[C@H](S/C=C\CC(=O)O)C(F)F,0.0
C=C[C@H](S/C=C/CC(=O)O)C(F)F,1.2

C8H9Br2N7S (±0.3 kcal/mol)

isomer,enthalpy above the lowest of these (kcal/mol)
C=C[C@](c1nnsn1)([C@@H](C)C(Br)Br)n1cnnn1,0.0
C=C[C@](c1nnsn1)([C@H](C)C(Br)Br)n1cnnn1,1.8

C15H19N3O3 (±0.3 kcal/mol)

isomer,enthalpy above the lowest of these (kcal/mol)
NC[C@H]1c2[nH]ccc2CCO[C@@H]1COc1ccc(O)nc1,0.0
NC[C@H]1c2[nH]ccc2CCO[C@H]1COc1ccc(O)nc1,1.1

C16H22ClNO2 (±0.9 kcal/mol)

isomer,enthalpy above the lowest of these (kcal/mol)
CCc1c(Cl)cccc1CC[C@H]1CCNC[C@H]1C(=O)O,0.0
CC#Cc1cc(N)c(C(C)(C)[C@H](OC)OCC)cc1Cl,66.5

C5H7FOS (±0.4 kcal/mol)

isomer,enthalpy above the lowest of these (kcal/mol)
O=C(/C=C/CF)CS,0.0
C[S@](=O)/C=C/C=C/F,25.8
C[S@](=O)CC#CCF,42.7
C#C[C@H](F)C[S@@](C)=O,43.5